Conformers (computed, isolated molecules, atoms numbered as in the SMILES, hydrogens last, from a machine-learned potential, ±0.4 kJ/mol)

COC(=O)[C@@]1(C)CNC[C@]1(F)[P@](C)CNN

conformer,shape,ΔE (kJ/mol)
1,C1-O2-C3-O4 3°; O2-C3-C5-C6 -139°; C9-C10-P12-C13 160°; C10-P12-C14-N15 -90°; P12-C14-N15-N16 -174°,0.0
2,C1-O2-C3-O4 2°; O2-C3-C5-C6 -136°; C9-C10-P12-C13 155°; C10-P12-C14-N15 -92°; P12-C14-N15-N16 -173°,0.0
3,C1-O2-C3-O4 -4°; O2-C3-C5-C6 49°; C9-C10-P12-C13 162°; C10-P12-C14-N15 178°; P12-C14-N15-N16 -179°,0.6
4,C1-O2-C3-O4 4°; O2-C3-C5-C6 -144°; C9-C10-P12-C13 160°; C10-P12-C14-N15 168°; P12-C14-N15-N16 175°,5.9
5,C1-O2-C3-O4 3°; O2-C3-C5-C6 -143°; C9-C10-P12-C13 165°; C10-P12-C14-N15 -177°; P12-C14-N15-N16 -178°,6.1

COC(=O)[C@@]1(C)COc2[nH]c(O)cc21

conformer,shape,ΔE (kJ/mol)
1,C1-O2-C3-O4 -2°; O2-C3-C5-C6 64°; N10-C11-O12-H24 180°,0.0
2,C1-O2-C3-O4 3°; O2-C3-C5-C6 -157°; N10-C11-O12-H24 -179°,2.2
3,C1-O2-C3-O4 0°; O2-C3-C5-C6 -87°; N10-C11-O12-H24 174°,3.7

COC(=O)[C@@]1(C)CS[C@@H]2C[C@@H]3CNCC[C@H]3[C@@H]2C1

conformer,shape,ΔE (kJ/mol)
1,C1-O2-C3-O4 -1°; O2-C3-C5-C6 63°,0.0
2,C1-O2-C3-O4 0°; O2-C3-C5-C6 38°,0.7
3,C1-O2-C3-O4 -1°; O2-C3-C5-C6 58°,2.4
4,C1-O2-C3-O4 -1°; O2-C3-C5-C6 33°,3.0
5,C1-O2-C3-O4 0°; O2-C3-C5-C6 -100°,3.9

COC(=O)[C@@]1(C)CS[C@@H]2C[C@H]3CNCC[C@H]3[C@@H]2C1

conformer,shape,ΔE (kJ/mol)
1,C1-O2-C3-O4 -1°; O2-C3-C5-C6 78°,0.0
2,C1-O2-C3-O4 0°; O2-C3-C5-C6 -77°,1.1
3,C1-O2-C3-O4 0°; O2-C3-C5-C6 64°,3.8
4,C1-O2-C3-O4 0°; O2-C3-C5-C6 -65°,8.5
5,C1-O2-C3-O4 0°; O2-C3-C5-C6 50°,10.2